Computed vibrations of CP(C)/N=C/C=C/C1CC1, C8H14NP (gas phase, harmonic)

Harmonic vibrations (cm^-1): 20, 71, 73, 76, 177, 181, 187, 204, 240, 241, 288, 326, 351, 454, 479, 503, 696, 725, 774, 798, 825, 831, 840, 875, 885, 912, 924, 970, 978, 985, 1015, 1053, 1079, 1132, 1153, 1205, 1210, 1222, 1273, 1308, 1319, 1323, 1365, 1417, 1457, 1466, 1468, 1475, 1483, 1513, 1653, 1697, 2994, 3030, 3031, 3122, 3123, 3124, 3130, 3130, 3148, 3152, 3176, 3179, 3235, 3249
Zero-point energy: 532 kJ/mol
Entropy at 298.15 K (vibrations below 60 cm^-1 counted as 60): 462.4 J/(mol K)
Rotational constants (GHz): 4.198, 0.322, 0.313